## Reaction enthalpies from bond strengths, calculated (isolated molecules, 298.15 K, bond dissociation enthalpies in kJ/mol, from a machine-learned potential, ±2 kJ/mol)

CSc1ccc(C=O)cn1 + ClCl (chlorine) -> Cl (hydrogen chloride) + O=Cc1ccc(SCCl)nc1
Broken: H-C in CSc1ccc(C=O)cn1 397.1, Cl-Cl in ClCl (chlorine) 242.0
Formed: H-Cl in Cl (hydrogen chloride) 431.1, C-Cl in O=Cc1ccc(SCCl)nc1 314.3
ΔH = 639.1 - 745.4 = -106.3 kJ/mol